**Computed enthalpies of homolysis (gas phase, 298.15 K, some bonds left out, ±0.5 kcal/mol)**

**CP(C)c1ccsc1**

| bond | radicals formed | enthalpy of homolysis (kcal/mol) |
| --- | --- | --- |
| C-H | CP(C)c1[c]scc1 + hydrogen atom ([H]) | 117.5 |
| C-H | CP(C)c1c[c]sc1 + hydrogen atom ([H]) | 116.8 |
| C-H | CP(C)c1[c]csc1 + hydrogen atom ([H]) | 114.8 |
| C-H | [CH2]P(C)c1ccsc1 + hydrogen atom ([H]) | 97.4 |
| C-P | C[P]C + [c]1ccsc1 | 89.3 |
| C-P | methyl radical ([CH3]) + C[P]c1ccsc1 | 70.1 |

**CP(C)c1cn[nH]c1**

| bond | radicals formed | enthalpy of homolysis (kcal/mol) |
| --- | --- | --- |
| C-H | CP(C)c1[c][nH]nc1 + hydrogen atom ([H]) | 119.8 |
| C-H | CP(C)c1[c]n[nH]c1 + hydrogen atom ([H]) | 116.7 |
| N-H | CP(C)C1=C[N]N=C1 + hydrogen atom ([H]) | 103.2 |
| C-H | [CH2]P(C)c1cn[nH]c1 + hydrogen atom ([H]) | 97.4 |
| C-P | C[P]C + [c]1cn[nH]c1 | 94.6 |
| C-P | methyl radical ([CH3]) + C[P]c1cn[nH]c1 | 70.7 |

**CP(C)c1cn[nH]n1**

| bond | radicals formed | enthalpy of homolysis (kcal/mol) |
| --- | --- | --- |
| C-H | CP(C)c1[c]n[nH]n1 + hydrogen atom ([H]) | 120.2 |
| N-H | CP(C)C1=N[N]N=C1 + hydrogen atom ([H]) | 103.3 |
| C-H | [CH2]P(C)c1cn[nH]n1 + hydrogen atom ([H]) | 98.8 |
| C-P | C[P]C + [c]1cn[nH]n1 | 93.4 |
| C-P | methyl radical ([CH3]) + C[P]c1cn[nH]n1 | 71.0 |

**CP(C)c1cncnc1**

| bond | radicals formed | enthalpy of homolysis (kcal/mol) |
| --- | --- | --- |
| C-H | CP(C)c1cn[c]nc1 + hydrogen atom ([H]) | 108.3 |
| C-H | CP(C)c1[c]ncnc1 + hydrogen atom ([H]) | 104.7 |
| C-H | [CH2]P(C)c1cncnc1 + hydrogen atom ([H]) | 96.7 |
| C-P | C[P]C + [c]1cncnc1 | 86.1 |
| C-P | methyl radical ([CH3]) + C[P]c1cncnc1 | 70.1 |

**CP(C)c1cnncn1**

| bond | radicals formed | enthalpy of homolysis (kcal/mol) |
| --- | --- | --- |
| C-H | CP(C)c1cnn[c]n1 + hydrogen atom ([H]) | 109.7 |
| C-H | CP(C)c1[c]nncn1 + hydrogen atom ([H]) | 109.5 |
| C-H | [CH2]P(C)c1cnncn1 + hydrogen atom ([H]) | 97.4 |
| C-P | C[P]C + [c]1cnncn1 | 78.7 |
| C-P | methyl radical ([CH3]) + C[P]c1cnncn1 | 70.6 |

**CP(C)c1cnno1**

| bond | radicals formed | enthalpy of homolysis (kcal/mol) |
| --- | --- | --- |
| C-H | CP(C)c1[c]nno1 + hydrogen atom ([H]) | 122.0 |
| C-H | [CH2]P(C)c1cnno1 + hydrogen atom ([H]) | 99.1 |
| C-P | methyl radical ([CH3]) + C[P]c1cnno1 | 71.0 |

**CP(C)c1cnns1**

| bond | radicals formed | enthalpy of homolysis (kcal/mol) |
| --- | --- | --- |
| C-H | CP(C)c1[c]nns1 + hydrogen atom ([H]) | 116.5 |
| C-H | [CH2]P(C)c1cnns1 + hydrogen atom ([H]) | 97.9 |
| C-P | C[P]C + [c]1cnns1 | 93.9 |
| C-P | methyl radical ([CH3]) + C[P]c1cnns1 | 70.2 |

**CP(C)c1coc(S)c1**

| bond | radicals formed | enthalpy of homolysis (kcal/mol) |
| --- | --- | --- |
| C-H | CP(C)c1[c]c(S)oc1 + hydrogen atom ([H]) | 120.1 |
| C-H | CP(C)c1[c]oc(S)c1 + hydrogen atom ([H]) | 118.9 |
| C-H | [CH2]P(C)c1coc(S)c1 + hydrogen atom ([H]) | 98.3 |
| C-S | CP(C)c1c[c]oc1 + sulfanyl radical ([SH]) | 93.3 |
| C-P | C[P]C + Sc1c[c]co1 | 93.3 |
| S-H | CP(C)c1coc([S])c1 + hydrogen atom ([H]) | 72.5 |
| C-P | methyl radical ([CH3]) + C[P]c1coc(S)c1 | 70.2 |